# Calculated bond dissociation enthalpy by substituent (gas phase, 298.15 K, ±0.03 eV)

| substituent | molecule | product | bond dissociation enthalpy (eV) |
| --- | --- | --- | --- |
| hydroxymethyl | C=Cc1cccc(C(=O)NCCO)c1 | C=Cc1[c]c(C(=O)NCCO)ccc1 + [H] | 4.785 |
| acetamido | C=Cc1cccc(C(=O)NCNC(C)=O)c1 | C=Cc1[c]c(C(=O)NCNC(C)=O)ccc1 + [H] | 4.803 |
| cyclopropyl | C=Cc1cccc(C(=O)NCC2CC2)c1 | C=Cc1[c]c(C(=O)NCC2CC2)ccc1 + [H] | 4.812 |
| carbamoyl | C=Cc1cccc(C(=O)NCC(N)=O)c1 | C=Cc1[c]c(C(=O)NCC(N)=O)ccc1 + [H] | 4.791 |
| phenyl | C=Cc1cccc(C(=O)NCc2ccccc2)c1 | C=Cc1[c]c(C(=O)NCc2ccccc2)ccc1 + [H] | 4.787 |
| cyano | C=Cc1cccc(C(=O)NCC#N)c1 | C=Cc1[c]c(C(=O)NCC#N)ccc1 + [H] | 4.826 |
| isopropyl | C=Cc1cccc(C(=O)NCC(C)C)c1 | C=Cc1[c]c(C(=O)NCC(C)C)ccc1 + [H] | 4.777 |
| methylthio | C=Cc1cccc(C(=O)NCSC)c1 | C=Cc1[c]c(C(=O)NCSC)ccc1 + [H] | 4.787 |
| aminomethyl | C=Cc1cccc(C(=O)NCCN)c1 | C=Cc1[c]c(C(=O)NCCN)ccc1 + [H] | 4.833 |
| methoxycarbonyl | C=Cc1cccc(C(=O)NCC(=O)OC)c1 | C=Cc1[c]c(C(=O)NCC(=O)OC)ccc1 + [H] | 4.891 |
| fluoro | C=Cc1cccc(C(=O)NCF)c1 | C=Cc1[c]c(C(=O)NCF)ccc1 + [H] | 4.847 |
| ethyl | C=Cc1cccc(C(=O)NCCC)c1 | C=Cc1[c]c(C(=O)NCCC)ccc1 + [H] | 4.782 |
| hydroxy | C=Cc1cccc(C(=O)NCO)c1 | C=Cc1[c]c(C(=O)NCO)ccc1 + [H] | 4.808 |
| chloro | C=Cc1cccc(C(=O)NCCl)c1 | C=Cc1[c]c(C(=O)NCCl)ccc1 + [H] | 4.813 |
| carboxy | C=Cc1cccc(C(=O)NCC(=O)O)c1 | C=Cc1[c]c(C(=O)NCC(=O)O)ccc1 + [H] | 4.797 |
| tert-butyl | C=Cc1cccc(C(=O)NCC(C)(C)C)c1 | C=Cc1[c]c(C(=O)NCC(C)(C)C)ccc1 + [H] | 4.775 |
| formyl | C=Cc1cccc(C(=O)NCC=O)c1 | C=Cc1[c]c(C(=O)NCC=O)ccc1 + [H] | 4.794 |
| acetyl | C=Cc1cccc(C(=O)NCC(C)=O)c1 | C=Cc1[c]c(C(=O)NCC(C)=O)ccc1 + [H] | 4.799 |
| bromo | C=Cc1cccc(C(=O)NCBr)c1 | C=Cc1[c]c(C(=O)NCBr)ccc1 + [H] | 4.818 |
| acetoxy | C=Cc1cccc(C(=O)NCOC(C)=O)c1 | C=Cc1[c]c(C(=O)NCOC(C)=O)ccc1 + [H] | 4.791 |